**Torsional profiles (calculated, gas phase, the rest relaxed at each angle, atoms numbered as in the SMILES, hydrogens last, ±0.4 kJ/mol)**

O=C1C[C@@H](C2CCC2)CO1:

C3-C4-C5-C6 angle (degrees): torsional energy (kJ/mol)
- 0: 15
- 30: 7
- 60: 3
- 90: 15
- 120: 22
- 150: 6
- 180: 6
- 210: 14
- 240: 15
- 270: 3
- 300: 1
- 330: 11

FC(F)(F)c1ccc(N2C=CCC2)cc1:

F1-C2-C5-C6 angle (degrees): torsional energy (kJ/mol)
- 0: 0
- 30: 0
- 60: 0
- 90: 0
- 120: 0
- 150: 0
- 180: 0
- 210: 0
- 240: 0
- 270: 0
- 300: 0
- 330: 0

N#Cc1ccc([C@@H]2C(=O)N[C@@H]2F)cc1:

C5-C6-C7-C8 angle (degrees): torsional energy (kJ/mol)
- 0: 0
- 30: 0
- 60: 3
- 90: 9
- 120: 6
- 150: 0
- 180: 0
- 210: 0
- 240: 2
- 270: 8
- 300: 6
- 330: 0

CN(C)[C@@H]1C=CC2=CC=C[C@@H]21:

C1-N2-C4-C5 angle (degrees): torsional energy (kJ/mol)
- 0: 23
- 30: 10
- 60: 1
- 90: 23
- 120: 45
- 150: 26
- 180: 2
- 210: 7
- 240: 27
- 270: 25
- 300: 10
- 330: 12

O=C=C/C=C/F:

C2-C3-C4-C5 angle (degrees): torsional energy (kJ/mol)
- 0: 8
- 30: 6
- 60: 7
- 90: 12
- 120: 13
- 150: 4
- 180: 0
- 210: 4
- 240: 13
- 270: 12
- 300: 7
- 330: 6